## Conformers (calculated, gas phase, atoms numbered as in the SMILES, hydrogens last, machine-learned potential, ±0.1 kcal/mol)

### COC(=O)[C@@H](O)/C=C/C(=O)C1CC1

conformer: shape, ΔE (kcal/mol)
- 1: C1-O2-C3-O4 -1°; O2-C3-C5-O6 174°; C3-C5-O6-H18 5°; C3-C5-C7-C8 -121°; C7-C8-C9-O10 -4°; hydrogen bond O6-H···O4 2.05 Å, 0.00
- 2: C1-O2-C3-O4 -1°; O2-C3-C5-O6 171°; C3-C5-O6-H18 5°; C3-C5-C7-C8 102°; C7-C8-C9-O10 166°; hydrogen bond O6-H···O4 2.04 Å, 1.61
- 3: C1-O2-C3-O4 -1°; O2-C3-C5-O6 174°; C3-C5-O6-H18 5°; C3-C5-C7-C8 114°; C7-C8-C9-O10 6°; hydrogen bond O6-H···O4 2.04 Å, 1.76
- 4: C1-O2-C3-O4 0°; O2-C3-C5-O6 -24°; C3-C5-O6-H18 35°; C3-C5-C7-C8 -127°; C7-C8-C9-O10 -2°, 2.84

### COC(=O)[C@@H](O)/C=C\C(=O)C1CC1

- 1: C1-O2-C3-O4 2°; O2-C3-C5-O6 -175°; C3-C5-O6-H18 -7°; C3-C5-C7-C8 99°; C7-C8-C9-O10 -10°; hydrogen bond O6-H···O4 2.02 Å, 0.00
- 2: C1-O2-C3-O4 1°; O2-C3-C5-O6 -176°; C3-C5-O6-H18 -7°; C3-C5-C7-C8 100°; C7-C8-C9-O10 -13°; hydrogen bond O6-H···O4 2.02 Å, 0.00
- 3: C1-O2-C3-O4 2°; O2-C3-C5-O6 25°; C3-C5-O6-H18 56°; C3-C5-C7-C8 -63°; C7-C8-C9-O10 -16°; hydrogen bond O6-H···O10 1.93 Å, 1.09
- 4: C1-O2-C3-O4 -1°; O2-C3-C5-O6 166°; C3-C5-O6-H18 64°; C3-C5-C7-C8 -87°; C7-C8-C9-O10 0°; hydrogen bond O6-H···O10 1.78 Å, 1.17
- 5: C1-O2-C3-O4 -1°; O2-C3-C5-O6 66°; C3-C5-O6-H18 -60°; C3-C5-C7-C8 69°; C7-C8-C9-O10 -1°, 1.63

### COC(=O)[C@@H](O)/C=C\C(=O)C1CCC1

- 1: C1-O2-C3-O4 2°; O2-C3-C5-O6 -175°; C3-C5-O6-H19 -7°; C3-C5-C7-C8 95°; C7-C8-C9-O10 -5°; hydrogen bond O6-H···O4 2.02 Å, 0.00
- 2: C1-O2-C3-O4 2°; O2-C3-C5-O6 -174°; C3-C5-O6-H19 -8°; C3-C5-C7-C8 98°; C7-C8-C9-O10 -9°; hydrogen bond O6-H···O4 2.02 Å, 0.04
- 3: C1-O2-C3-O4 2°; O2-C3-C5-O6 -173°; C3-C5-O6-H19 -10°; C3-C5-C7-C8 96°; C7-C8-C9-O10 -7°; hydrogen bond O6-H···O4 2.02 Å, 0.07
- 4: C1-O2-C3-O4 1°; O2-C3-C5-O6 -176°; C3-C5-O6-H19 -6°; C3-C5-C7-C8 98°; C7-C8-C9-O10 -7°; hydrogen bond O6-H···O4 2.02 Å, 0.31
- 5: C1-O2-C3-O4 1°; O2-C3-C5-O6 40°; C3-C5-O6-H19 -165°; C3-C5-C7-C8 172°; C7-C8-C9-O10 13°; hydrogen bond O6-H···O10 1.90 Å, 1.01

### COC(=O)[C@@H](O)/C=C\C(=O)CC(=O)O

- 1: C1-O2-C3-O4 0°; O2-C3-C5-O6 -178°; C3-C5-O6-H19 -4°; C3-C5-C7-C8 98°; C7-C8-C9-O10 -11°; hydrogen bond O6-H···O4 2.02 Å, 0.00
- 2: C1-O2-C3-O4 1°; O2-C3-C5-O6 -176°; C3-C5-O6-H19 -5°; C3-C5-C7-C8 95°; C7-C8-C9-O10 -6°; hydrogen bond O6-H···O4 2.02 Å, 0.02
- 3: C1-O2-C3-O4 1°; O2-C3-C5-O6 -175°; C3-C5-O6-H19 -8°; C3-C5-C7-C8 96°; C7-C8-C9-O10 -5°; hydrogen bond O6-H···O4 2.02 Å, 0.45
- 4: C1-O2-C3-O4 1°; O2-C3-C5-O6 -177°; C3-C5-O6-H19 -6°; C3-C5-C7-C8 99°; C7-C8-C9-O10 -12°; hydrogen bond O6-H···O4 2.02 Å, 0.73
- 5: C1-O2-C3-O4 2°; O2-C3-C5-O6 25°; C3-C5-O6-H19 58°; C3-C5-C7-C8 -56°; C7-C8-C9-O10 -25°; hydrogen bond O6-H···O10 2.02 Å, 1.61

### COC(=O)[C@@H](O)/C=C/C(=O)CCl

- 1: C1-O2-C3-O4 -1°; O2-C3-C5-O6 177°; C3-C5-O6-H17 3°; C3-C5-C7-C8 -117°; C7-C8-C9-O10 4°; hydrogen bond O6-H···O4 2.04 Å, 0.00
- 2: C1-O2-C3-O4 -1°; O2-C3-C5-O6 176°; C3-C5-O6-H17 3°; C3-C5-C7-C8 -121°; C7-C8-C9-O10 -4°; hydrogen bond O6-H···O4 2.04 Å, 0.11
- 3: C1-O2-C3-O4 -2°; O2-C3-C5-O6 176°; C3-C5-O6-H17 4°; C3-C5-C7-C8 -117°; C7-C8-C9-O10 176°; hydrogen bond O6-H···O4 2.05 Å, 0.50
- 4: C1-O2-C3-O4 0°; O2-C3-C5-O6 178°; C3-C5-O6-H17 1°; C3-C5-C7-C8 -119°; C7-C8-C9-O10 -175°; hydrogen bond O6-H···O4 2.04 Å, 0.75

### COC(=O)[C@@H](O)/C=C\C(=O)CCl

- 1: C1-O2-C3-O4 1°; O2-C3-C5-O6 -175°; C3-C5-O6-H17 -7°; C3-C5-C7-C8 94°; C7-C8-C9-O10 -6°; hydrogen bond O6-H···O4 2.02 Å, 0.00
- 2: C1-O2-C3-O4 1°; O2-C3-C5-O6 -174°; C3-C5-O6-H17 -8°; C3-C5-C7-C8 99°; C7-C8-C9-O10 -10°; hydrogen bond O6-H···O4 2.02 Å, 0.28
- 3: C1-O2-C3-O4 0°; O2-C3-C5-O6 61°; C3-C5-O6-H17 -58°; C3-C5-C7-C8 69°; C7-C8-C9-O10 2°, 1.75
- 4: C1-O2-C3-O4 -1°; O2-C3-C5-O6 167°; C3-C5-O6-H17 57°; C3-C5-C7-C8 -92°; C7-C8-C9-O10 9°; hydrogen bond O6-H···O10 1.86 Å, 2.03
- 5: C1-O2-C3-O4 -1°; O2-C3-C5-O6 171°; C3-C5-O6-H17 56°; C3-C5-C7-C8 -86°; C7-C8-C9-O10 6°; hydrogen bond O6-H···O10 1.86 Å, 2.05